## Isomers, calculated (isolated molecules, 298.15 K)

### C14H26N2O3S2Si (±1.3 kJ/mol)

| isomer | ΔH relative to the lowest isomer listed (kJ/mol) |
| --- | --- |
| CN(C)c1coc(S[C@H]2CC[C@@H]([Si](C)(C)CS(N)(=O)=O)C2)c1 | 0.0 |
| CN(C)c1coc(S[C@H]2CC[C@H]([Si](C)(C)CS(N)(=O)=O)C2)c1 | 0.4 |

### C8H13NO3 (±0.9 kJ/mol)

| isomer | ΔH relative to the lowest isomer listed (kJ/mol) |
| --- | --- |
| C=C(C)CC(=O)O/N=C/CCO | 0.0 |
| C=C(C)CC(=O)O/N=C\CCO | 11.6 |

### C6H9FO3 (±1.9 kJ/mol)

| isomer | ΔH relative to the lowest isomer listed (kJ/mol) |
| --- | --- |
| O=C(O)[C@H]1COC[C@H](F)C1 | 0.0 |
| COCC(=O)CCC(=O)F | 47.8 |
| COC(=O)[C@H]1OCC[C@@H]1F | 61.5 |
| O=C(OCC1CC1)[C@H](O)F | 93.8 |
| O=C(OCF)[C@H](O)C1CC1 | 102.3 |
| COCC(=O)CC(=O)CF | 128.9 |

### C15H19NO2 (±1.2 kJ/mol)

| isomer | ΔH relative to the lowest isomer listed (kJ/mol) |
| --- | --- |
| C=C[C@H](CC(=O)O)C[C@@H](C=C)c1ccc(N)cc1 | 0.0 |
| C=C[C@H](CC(=O)O)C[C@H](C=C)c1ccc(N)cc1 | 5.8 |